Calculated reaction energies (gas phase, 298.15 K, ±3 kJ/mol):

reaction: type | heat of reaction (kJ/mol) | Gibbs energy of reaction (kJ/mol) | log10 K
- CSc1nc(C(=O)O)cs1 + OO = CS(=O)c1nc(C(=O)O)cs1 + O: oxidation of the sulfur atom with hydrogen peroxide | -195 | -188 | 33.0
- C=Cn1ccc(C(c2ccoc2)C(C)C)n1 + C = C=Cn1ccc(CC(C)C)n1 + Cc1ccoc1: exchange of groups with methane | 14 | 3 | -0.5
- COCC(CN)CO + ClCl = COCC(CN)C(O)Cl + Cl: chlorination of a saturated carbon | -139 | -135 | 23.7
- C#CC(=C)COC=CCCl + [H][H] = C#CC(=C)COCCCCl: hydrogenation of the C=C bond | -114 | -76 | 13.4
- C=CCCc1cccc(CO)c1 + C=CC=C = OCc1cccc(CCC2CC=CCC2)c1: Diels-Alder reaction with 1,3-butadiene | -167 | -102 | 17.8
- NCNC(=O)OCC=O + O = NCNC(=O)O + O=CCO: hydrolysis of the C(=O)-O bond | 3 | -3 | 0.5
- O=C(CF)Nc1cccc(Br)c1 + O[N+](=O)[O-] = O=C(CF)Nc1cc(Br)ccc1[N+](=O)[O-] + O: nitration of the aromatic ring with nitric acid | -118 | -111 | 19.4
- C=CC(OC=N)OC(C)=O + Br = CC(=O)OC(OC=N)C(C)Br: addition of hydrogen bromide to the C=C bond | -82 | -35 | 6.2